# Bond dissociation enthalpy by substituent, calculated (gas phase, 298.15 K, ±0.5 kcal/mol)

substituent                molecule                        product                                  bond dissociation enthalpy (kcal/mol)
fluoro                     C=CCCC(F)=C=O                   C=CC[CH]C(F)=C=O + [H]                   77.0
H                          C=CCCC=C=O                      C=CC[CH]C=C=O + [H]                      89.2
oxiranyl                   C=CCCC(=C=O)C1CO1               C=CC[CH]C(=C=O)C1CO1 + [H]               89.2
methoxymethyl              C=CCCC(=C=O)COC                 C=CC[CH]C(=C=O)COC + [H]                 90.0
4-(trifluoromethyl)phenyl  C=CCCC(=C=O)c1ccc(C(F)(F)F)cc1  C=CC[CH]C(=C=O)c1ccc(C(F)(F)F)cc1 + [H]  90.9
difluoromethyl             C=CCCC(=C=O)C(F)F               C=CC[CH]C(=C=O)C(F)F + [H]               91.8

substituent     molecule                        product                                 bond dissociation enthalpy (kcal/mol)
tert-butyl      CC(=O)c1cccc(CC(C)(C)C)c1       CC(=O)c1[c]ccc(CC(C)(C)C)c1 + [H]       112.0
allyl           C=CCCc1cccc(C(C)=O)c1           C=CCCc1cc[c]c(C(C)=O)c1 + [H]           112.1
H               CC(=O)c1cccc(C)c1               CC(=O)c1[c]ccc(C)c1 + [H]               112.1
acetamido       CC(=O)NCc1cccc(C(C)=O)c1        CC(=O)NCc1cc[c]c(C(C)=O)c1 + [H]        112.1
methylthio      CSCc1cccc(C(C)=O)c1             CSCc1cc[c]c(C(C)=O)c1 + [H]             112.1
chloromethyl    CC(=O)c1cccc(CCCl)c1            CC(=O)c1[c]ccc(CCCl)c1 + [H]            112.1
carboxymethyl   CC(=O)c1cccc(CCC(=O)O)c1        CC(=O)c1[c]ccc(CCC(=O)O)c1 + [H]        112.2
4-cyanophenyl   CC(=O)c1cccc(Cc2ccc(C#N)cc2)c1  CC(=O)c1[c]ccc(Cc2ccc(C#N)cc2)c1 + [H]  112.2
methylsulfonyl  CC(=O)c1cccc(CS(C)(=O)=O)c1     CC(=O)c1[c]ccc(CS(C)(=O)=O)c1 + [H]     112.3
cyanomethyl     CC(=O)c1cccc(CCC#N)c1           CC(=O)c1[c]ccc(CCC#N)c1 + [H]           112.3

substituent     molecule               product                        bond dissociation enthalpy (kcal/mol)
isopropenyl     C=C(C)C(CO)CCC#N       C=C(C)[CH]CCC#N + [CH2]O       73.9
4-aminophenyl   N#CCCC(CO)c1ccc(N)cc1  N#CCC[CH]c1ccc(N)cc1 + [CH2]O  75.6
dihydroxyboryl  N#CCCC(CO)B(O)O        N#CCC[CH]B(O)O + [CH2]O        82.0
methoxy         COC(CO)CCC#N           CO[CH]CCC#N + [CH2]O           82.8
methyl          CC(CO)CCC#N            C[CH]CCC#N + [CH2]O            85.9
H               N#CCCCCO               [CH2]CCC#N + [CH2]O            87.2